# Enthalpies of isomers (computed, gas phase, 298.15 K, machine-learned potential, ±0.012 eV)

## C17H25F3N2OS

| isomer | ΔH relative to the lowest isomer listed (eV) |
| --- | --- |
| C[C@@H]1C[C@H](CSc2ccccc2)[C@@H](C)[C@@](OC(F)(F)F)(N(C)C)N1 | 0.164 |
| C[C@@H]1C[C@@H](CSc2ccccc2)[C@@H](C)[C@@](OC(F)(F)F)(N(C)C)N1 | 0.158 |
| C[C@@H]1C[C@@H](CSc2ccccc2)[C@@H](C)[C@](OC(F)(F)F)(N(C)C)N1 | 0.080 |
| C[C@@H]1C[C@@H](CSc2ccccc2)[C@H](C)[C@](OC(F)(F)F)(N(C)C)N1 | 0.000 |

## C10H14

| isomer | ΔH relative to the lowest isomer listed (eV) |
| --- | --- |
| C#C/C=C/[C@@H]1C[C@H]1C(C)C | 0.085 |
| C#C/C=C/[C@@H]1C[C@@H]1C(C)C | 0.065 |
| C#C/C=C\[C@@H]1C[C@@H]1C(C)C | 0.048 |
| C#C/C=C\[C@@H]1C[C@H]1C(C)C | 0.000 |